# Geometry, computed (isolated molecules, Å, at the energy minimum)

30
C10H16O4
H -1.8184 0.1144 1.2813
H -0.5584 -1.8134 2.0073
H 3.3978 -3.7585 1.2678
C -1.0764 2.2512 -0.1495
O -0.5251 3.0535 -1.0773
H -0.7600 -1.8531 -2.2649
C -0.2112 -1.2904 1.1124
H 3.5342 -2.2375 2.1948
H 0.6350 1.0231 -0.2728
C 1.3005 -1.3237 1.1913
H -0.3118 0.6869 1.9743
H -2.1723 4.2736 -1.4089
O 2.0245 -0.3641 1.2852
H -0.5769 4.8676 -1.9498
C -1.1166 4.3533 -1.1631
H -2.0458 0.0517 -1.3369
H 0.7078 -1.2519 -1.5155
C -0.7377 0.1416 1.1335
H -1.0115 4.8795 -0.2181
O -1.9845 2.5983 0.5637
C -0.4415 0.8848 -0.1646
C -0.7230 -2.0499 -0.1175
H -0.6914 0.6415 -2.2961
C 3.1873 -2.6954 1.2725
C -0.9535 0.1059 -1.3841
H -1.8090 -2.1347 -0.0315
O 1.7641 -2.5853 1.1667
H 3.6683 -2.2044 0.4305
C -0.3795 -1.3058 -1.4019
H -0.3150 -3.0587 -0.1289

Structure: COC(=O)[C@@H]1CCC[C@@H](C(=O)OC)C1

30
C16H9N3O2
N -1.2943 -2.0342 2.2009
C -1.2066 -1.2729 -2.5682
C 1.8528 1.3352 1.2149
N -0.6015 -1.3376 1.3505
H -1.0915 1.3154 -5.4429
C 0.7956 0.0626 -0.6316
N 3.6752 3.5022 3.2846
C 0.9611 0.3779 0.8211
C -1.5984 -1.6350 -3.8515
C 0.3756 -0.0347 3.1633
C -0.3922 -0.7968 4.0590
C -1.5564 -0.7057 -4.8865
H -1.9383 -2.6429 -4.0413
H -1.8253 -2.3920 4.1533
C 2.9292 2.6708 2.9798
C -0.7763 0.0248 -2.3505
H -0.3881 1.9697 -3.1442
C -0.7279 0.9676 -3.3606
C 2.0043 1.6439 2.5940
H -1.8622 -0.9922 -5.8822
O 1.6598 -0.3968 -1.3220
C 0.2150 -0.3405 1.7957
C -1.1235 0.5926 -4.6405
O -0.4372 0.4093 -1.0478
H 1.4016 1.2236 4.6005
H 2.4436 1.8673 0.4832
H -1.2318 -1.9696 -1.7422
H -0.3378 -0.6277 5.1254
C -1.2042 -1.7651 3.5317
C 1.2794 0.9810 3.5541

Structure: N#Cc1cc(C(=O)Oc2ccccc2)c2nnccc2c1

46
C16H29N
H 1.6132 -0.4282 -1.7958
H -0.3186 1.8488 2.7160
H -2.0072 1.8538 2.2724
C 0.3626 4.3153 1.6333
H -2.8107 -1.9545 -0.2023
C 0.7671 1.2173 0.2660
H -1.2060 -0.4377 1.7276
H 0.8193 1.2628 -0.8272
H -1.6084 3.9171 0.8780
C 1.2751 -0.1580 0.6906
C -1.0106 3.6695 1.7610
H -1.0454 -0.5724 -1.3113
C 0.6062 -1.2827 -0.1148
C 1.6972 2.3098 0.7871
C -1.0138 2.1504 1.9254
H 1.0533 -1.8180 -3.3889
H 0.2297 5.3878 1.4750
C 1.3816 -1.4321 -1.4331
H 0.2772 -3.9073 -3.4015
C -0.9022 -1.0114 -0.3186
H -1.2204 1.9056 -0.1749
H 0.8972 4.2068 2.5821
C -0.7283 1.3659 0.6412
H 2.3598 -0.2129 0.5557
C -1.3886 -0.0149 0.7324
C -0.2914 -4.0828 -1.3500
H 1.8572 2.1763 1.8620
H -2.4264 -4.0816 -1.1076
H 0.1948 -4.0371 -0.3744
C -1.6373 -3.3513 -1.2986
H 1.0952 -0.2894 1.7610
H 1.6465 -3.9778 -2.2896
C 0.6418 -3.5532 -2.4357
H 2.6712 2.1475 0.3193
C -1.7647 -2.2742 -0.2209
H -0.4500 -5.1437 -1.5528
H -1.5743 -2.7348 0.7562
H 2.3440 -1.9200 -1.2119
N 0.6631 -2.1019 -2.5030
H 2.1225 4.3847 0.4290
H 0.7184 3.8005 -0.4345
H 0.7078 -2.2055 0.4608
H -1.5232 4.1205 2.6136
C 1.2423 3.7466 0.5254
H -2.4714 0.1082 0.6520
H -1.8453 -2.9117 -2.2761

Structure: C1CC[C@@H]2C[C@@H]3CCCCNC[C@H]3C[C@@H]2CC1

46
C16H29N
H -0.6993 4.6238 2.2661
H 0.2676 -4.0341 1.1826
C -0.8861 0.9581 -0.1054
H 0.9232 -1.7104 -1.8179
H -0.9083 -1.4197 1.3965
C 0.6064 3.0983 1.5023
H -0.7951 -5.0283 0.2166
H 1.4228 3.5257 2.0868
H 1.0043 3.2065 -0.6088
C 2.0354 -3.3155 -0.8953
H -1.2445 -2.9015 -1.1958
H 0.4196 -4.3593 -1.8475
H 2.2611 2.3970 0.3066
C -0.1780 -4.1282 0.1883
H 2.6555 -3.4397 -0.0022
H -2.2473 3.0425 1.1639
C 0.9075 -4.3427 -0.8680
H -1.0210 -0.6333 -1.5338
C 1.5897 -1.8561 -0.9630
C 0.6357 1.1191 -0.1853
H 0.9874 0.2421 1.7391
C -0.5936 -1.5564 0.3549
H -1.4670 1.6735 -2.0378
N -1.4607 3.3166 -0.7829
H 0.1790 2.3118 2.1303
H 2.3727 0.1721 0.6663
H -2.3641 4.6711 0.5323
H -1.1861 1.1188 0.9364
C -1.0845 -2.9332 -0.1130
H -2.7603 1.6340 -0.8379
C 1.1784 2.5038 0.2026
C 0.9291 -1.3871 0.3414
H 0.0349 5.0080 0.7170
H 2.4686 -1.2359 -1.1566
H -2.0711 -3.1005 0.3251
H 1.3502 -5.3318 -0.7306
H 2.6791 -3.5383 -1.7495
H 1.3385 -2.0145 1.1393
C 1.2861 0.0545 0.7016
C -1.2726 -0.4736 -0.4787
H -2.0293 3.8338 -1.4358
H 0.9329 0.9282 -1.2245
C -1.7107 3.7975 0.5771
C -1.7008 1.8948 -0.9926
C -0.4280 4.2030 1.2936
H -2.3575 -0.5944 -0.4038

Structure: C1CC[C@@H]2C[C@@H]3CNCCCC[C@H]3C[C@@H]2CC1

46
C16H29N
C -1.9387 0.9608 -3.2872
C -2.5132 -0.3000 -0.7029
H -0.4649 -1.6137 2.9197
H -3.3283 2.2272 -2.2807
H 0.9164 -0.3390 3.9972
H -0.0251 -0.9834 -1.8008
C 0.0152 -0.8988 0.9750
H 2.7258 -1.9078 3.9002
H 4.3914 -1.6709 2.2072
C 1.1525 -0.6035 -0.0243
C -3.3104 1.1999 -2.6535
H 1.3308 0.0949 -2.0541
C 0.4464 -1.4361 2.3425
H 4.1028 0.6288 1.4149
C -0.8112 1.6597 -2.5258
H -4.2190 -0.6197 -1.9397
H 3.2379 -0.2212 3.7980
C -1.5206 0.7572 -0.1961
H 2.8914 -2.1664 1.4821
H 2.4322 1.0994 -0.3651
H -1.9496 1.3630 -4.3019
H -1.9870 -1.0542 -1.2890
C 3.5010 -0.1679 0.9691
H -0.5847 -1.7021 0.5282
H 4.0668 -0.5336 0.1073
C 0.5290 -0.1538 -1.3532
H 0.9233 -2.4145 2.2194
H -4.3903 0.7368 -0.8534
H -2.9244 -0.8355 0.1573
C -0.8971 0.3180 1.1336
H -4.0851 1.1477 -3.4204
C 2.1852 0.4333 0.4662
H -1.6946 0.0784 1.8437
H 1.7542 1.0529 1.2479
H 1.6806 -1.5433 -0.2197
H -0.3275 1.1419 1.5698
N 1.3166 -0.5286 3.0914
H 0.0766 1.7086 -3.1626
C -0.3791 1.0654 -1.1828
C 2.6856 -1.0040 3.2733
H -2.0782 1.6840 -0.0168
H -1.7402 -0.1096 -3.3888
H -1.1262 2.6955 -2.3641
C -3.6850 0.2365 -1.5213
C 3.3865 -1.3199 1.9612
H 0.2322 1.8377 -0.7013

Structure: C1CC[C@@H]2C[C@H]3CCCCNC[C@H]3C[C@@H]2CC1

38
C14H20N2O2
C -2.3987 -0.2773 2.1998
C 3.5250 3.3700 -2.4585
H -3.4096 0.1077 2.0391
O -0.2679 -0.5016 1.0378
C 2.6670 2.5465 0.0366
H 3.9095 4.0966 0.8216
H -3.0046 -1.9580 3.3594
C -0.7923 -2.7518 0.0876
H 4.6865 4.8473 -1.4152
N -0.2169 -0.8462 -1.3008
C -0.0144 -1.4420 -0.0027
C -2.4352 -1.7797 2.4454
H -3.0823 -3.6657 1.7150
C 3.9933 4.0237 -1.3258
H 2.3319 2.2181 1.0129
C -2.3211 -2.6599 -0.0112
N 1.3098 0.8253 -0.8973
H -0.6489 -1.4085 -2.0137
H -4.0836 -2.3385 1.1793
C 2.6312 2.3075 -2.3650
H -2.0315 -0.0187 0.0694
H -1.3418 1.2265 1.0858
C -1.5395 0.1553 1.0222
H -1.4189 -2.1170 2.6549
H 1.0446 -1.6677 0.1470
C 2.1969 1.8923 -1.1057
H -0.5043 -3.2435 1.0172
H -0.4060 -3.3792 -0.7187
H 1.0399 0.6504 0.0605
H 3.8550 3.6868 -3.4379
H -2.6055 -1.7977 -0.6138
C -3.0457 -2.6394 1.3421
H -2.0183 0.2048 3.1021
O 0.6511 0.3212 -3.0447
H 2.2650 1.8089 -3.2459
H -2.6846 -3.5286 -0.5614
C 3.5571 3.6036 -0.0733
C 0.6076 0.1288 -1.8442

Structure: O=C(Nc1ccccc1)N[C@@H]1CCCCCCO1